Conformers (calculated, isolated molecules, atoms numbered as in the SMILES, hydrogens last, ±0.1 kcal/mol)

CN(C)COC(=O)[C@@H](O)C(=O)O

{"conformer": "1", "shape": "C1-N2-C4-O5 -62°; N2-C4-O5-C6 -98°; C4-O5-C6-O7 -12°; O5-C6-C8-O9 166°; C6-C8-O9-H22 8°; hydrogen bond O9-H···O7 1.99 Å; hydrogen bond O12-H···O9 1.89 Å", "energy_above_the_lowest_kcal_per_mol": 0.00}
{"conformer": "2", "shape": "C1-N2-C4-O5 65°; N2-C4-O5-C6 -168°; C4-O5-C6-O7 -6°; O5-C6-C8-O9 170°; C6-C8-O9-H22 4°; hydrogen bond O9-H···O7 1.98 Å; hydrogen bond O12-H···O9 1.90 Å", "energy_above_the_lowest_kcal_per_mol": 0.78}
{"conformer": "3", "shape": "C1-N2-C4-O5 -64°; N2-C4-O5-C6 -173°; C4-O5-C6-O7 -2°; O5-C6-C8-O9 -55°; C6-C8-O9-H22 108°; hydrogen bond O9-H···O11 2.08 Å", "energy_above_the_lowest_kcal_per_mol": 3.60}
{"conformer": "4", "shape": "C1-N2-C4-O5 -167°; N2-C4-O5-C6 177°; C4-O5-C6-O7 -2°; O5-C6-C8-O9 5°; C6-C8-O9-H22 132°; hydrogen bond O9-H···O11 2.01 Å; hydrogen bond O12-H···O7 1.83 Å", "energy_above_the_lowest_kcal_per_mol": 5.54}
{"conformer": "5", "shape": "C1-N2-C4-O5 -66°; N2-C4-O5-C6 179°; C4-O5-C6-O7 2°; O5-C6-C8-O9 -36°; C6-C8-O9-H22 26°; hydrogen bond O12-H···O9 1.94 Å", "energy_above_the_lowest_kcal_per_mol": 5.56}

CN(C)COC(=O)[C@@H](O)C(F)(F)F

{"conformer": "1", "shape": "C1-N2-C4-O5 -66°; N2-C4-O5-C6 -173°; C4-O5-C6-O7 -4°; O5-C6-C8-O9 171°; C6-C8-O9-H23 13°; hydrogen bond O9-H···O7 2.03 Å", "energy_above_the_lowest_kcal_per_mol": 0.00}
{"conformer": "2", "shape": "C1-N2-C4-O5 -65°; N2-C4-O5-C6 -167°; C4-O5-C6-O7 -4°; O5-C6-C8-O9 173°; C6-C8-O9-H23 11°; hydrogen bond O9-H···O7 2.03 Å", "energy_above_the_lowest_kcal_per_mol": 0.00}
{"conformer": "3", "shape": "C1-N2-C4-O5 66°; N2-C4-O5-C6 172°; C4-O5-C6-O7 2°; O5-C6-C8-O9 -32°; C6-C8-O9-H23 40°", "energy_above_the_lowest_kcal_per_mol": 2.65}
{"conformer": "4", "shape": "C1-N2-C4-O5 -66°; N2-C4-O5-C6 153°; C4-O5-C6-O7 3°; O5-C6-C8-O9 -35°; C6-C8-O9-H23 42°", "energy_above_the_lowest_kcal_per_mol": 2.76}

CN(C)COC(=O)[C@@H](O)CN

{"conformer": "1", "shape": "C1-N2-C4-O5 62°; N2-C4-O5-C6 102°; C4-O5-C6-O7 -3°; O5-C6-C8-O9 -179°; C6-C8-O9-H21 -4°; hydrogen bond O9-H···O7 2.02 Å", "energy_above_the_lowest_kcal_per_mol": 0.00}
{"conformer": "2", "shape": "C1-N2-C4-O5 72°; N2-C4-O5-C6 -98°; C4-O5-C6-O7 1°; O5-C6-C8-O9 -177°; C6-C8-O9-H21 -8°; hydrogen bond O9-H···O7 2.05 Å", "energy_above_the_lowest_kcal_per_mol": 0.19}
{"conformer": "3", "shape": "C1-N2-C4-O5 66°; N2-C4-O5-C6 -172°; C4-O5-C6-O7 0°; O5-C6-C8-O9 177°; C6-C8-O9-H21 3°; hydrogen bond O9-H···O7 2.04 Å", "energy_above_the_lowest_kcal_per_mol": 1.13}
{"conformer": "4", "shape": "C1-N2-C4-O5 66°; N2-C4-O5-C6 -175°; C4-O5-C6-O7 1°; O5-C6-C8-O9 -174°; C6-C8-O9-H21 -7°; hydrogen bond O9-H···O7 2.03 Å", "energy_above_the_lowest_kcal_per_mol": 2.39}
{"conformer": "5", "shape": "C1-N2-C4-O5 66°; N2-C4-O5-C6 179°; C4-O5-C6-O7 1°; O5-C6-C8-O9 26°; C6-C8-O9-H21 -38°", "energy_above_the_lowest_kcal_per_mol": 3.90}

CN(C)COC(=O)[C@@H](O)[N+](=O)[O-]

{"conformer": "1", "shape": "C1-N2-C4-O5 -66°; N2-C4-O5-C6 -169°; C4-O5-C6-O7 -4°; O5-C6-C8-O9 175°; C6-C8-O9-H22 20°; hydrogen bond O9-H···O7 2.10 Å", "energy_above_the_lowest_kcal_per_mol": 0.00}
{"conformer": "2", "shape": "C1-N2-C4-O5 -66°; N2-C4-O5-C6 -162°; C4-O5-C6-O7 -5°; O5-C6-C8-O9 174°; C6-C8-O9-H22 21°; hydrogen bond O9-H···O7 2.10 Å", "energy_above_the_lowest_kcal_per_mol": 0.00}
{"conformer": "3", "shape": "C1-N2-C4-O5 66°; N2-C4-O5-C6 173°; C4-O5-C6-O7 2°; O5-C6-C8-O9 -60°; C6-C8-O9-H22 67°", "energy_above_the_lowest_kcal_per_mol": 2.29}
{"conformer": "4", "shape": "C1-N2-C4-O5 -166°; N2-C4-O5-C6 -176°; C4-O5-C6-O7 -5°; O5-C6-C8-O9 171°; C6-C8-O9-H22 25°; hydrogen bond O9-H···O7 2.14 Å", "energy_above_the_lowest_kcal_per_mol": 3.80}